Calculated bond dissociation enthalpy by substituent (isolated molecules, 298.15 K, machine-learned potential, ±0.6 kcal/mol):

substituent	molecule	product	bond dissociation enthalpy (kcal/mol)
2-thienyl	C[Si](C)(C)CC(=O)Cc1cccs1	C[Si](C)(C)C[C]=O + [CH2]c1cccs1	68.4
methoxycarbonyl	COC(=O)CC(=O)C[Si](C)(C)C	[CH2]C(=O)OC + C[Si](C)(C)C[C]=O	78.4
carbamoyl	C[Si](C)(C)CC(=O)CC(N)=O	C[Si](C)(C)C[C]=O + [CH2]C(N)=O	82.1
H	CC(=O)C[Si](C)(C)C	[CH3] + C[Si](C)(C)C[C]=O	83.7
ethyl	CCCC(=O)C[Si](C)(C)C	[CH2]CC + C[Si](C)(C)C[C]=O	83.8
cyanomethyl	C[Si](C)(C)CC(=O)CCC#N	C[Si](C)(C)C[C]=O + [CH2]CC#N	85.4
hydroxymethyl	C[Si](C)(C)CC(=O)CCO	C[Si](C)(C)C[C]=O + [CH2]CO	86.2